Molecules relaxed and distorted, calculated positions (nm). Atoms in the order of the SMILES, hydrogens last

C[Si](C)(C)CC(=O)C(=O)C[N+](=O)[O-]

Relaxed:
atom,x (nm),y (nm),z (nm)
C1,-0.1450,-0.1146,-0.0942
Si2,-0.1441,0.0395,0.0101
C3,-0.3101,0.0639,0.0916
C4,-0.0955,0.1887,-0.0896
C5,-0.0193,0.0189,0.1533
C6,0.1203,0.0152,0.1065
O7,0.1956,0.1102,0.0983
C8,0.1768,-0.1209,0.0634
O9,0.1249,-0.2253,0.0939
C10,0.3087,-0.1155,-0.0115
N11,0.2947,-0.0299,-0.1327
O12,0.1821,-0.0221,-0.1806
O13,0.3947,0.0222,-0.1775
H14,-0.2250,-0.1091,-0.1684
H15,-0.1617,-0.2036,-0.0334
H16,-0.0509,-0.1271,-0.1477
H17,-0.3367,-0.0216,0.1537
H18,-0.3107,0.1530,0.1546
H19,-0.3882,0.0759,0.0163
H20,-0.1667,0.2053,-0.1706
H21,0.0032,0.1759,-0.1340
H22,-0.0933,0.2786,-0.0279
H23,-0.0321,0.1044,0.2199
H24,-0.0448,-0.0739,0.2046
H25,0.3885,-0.0728,0.0484
H26,0.3347,-0.2150,-0.0463

15.4 kJ/mol higher:
atom,x (nm),y (nm),z (nm)
C1,-0.1450,-0.1146,-0.0942
Si2,-0.1441,0.0395,0.0101
C3,-0.3101,0.0639,0.0916
C4,-0.0955,0.1887,-0.0896
C5,-0.0193,0.0189,0.1533
C6,0.1203,0.0152,0.1065
O7,0.1956,0.1102,0.0983
C8,0.1768,-0.1209,0.0634
O9,0.1249,-0.2253,0.0939
C10,0.3087,-0.1155,-0.0115
N11,0.2947,-0.0299,-0.1327
O12,0.1821,-0.0221,-0.1806
O13,0.3947,0.0222,-0.1775
H14,-0.2250,-0.1091,-0.1684
H15,-0.1617,-0.2036,-0.0334
H16,-0.0509,-0.1271,-0.1477
H17,-0.3367,-0.0216,0.1537
H18,-0.3107,0.1530,0.1546
H19,-0.3882,0.0759,0.0163
H20,-0.1667,0.2053,-0.1706
H21,0.0032,0.1759,-0.1340
H22,-0.0933,0.2786,-0.0279
H23,-0.0334,0.1129,0.2265
H24,-0.0448,-0.0739,0.2046
H25,0.3885,-0.0728,0.0484
H26,0.3347,-0.2150,-0.0463

CC(C)(C)[C@H](O)/C=C/C(=O)OC(F)(F)F

Relaxed:
atom,x (nm),y (nm),z (nm)
C1,0.2184,-0.2419,-0.0943
C2,0.1561,-0.1209,-0.0249
C3,0.1960,0.0067,-0.0986
C4,0.2053,-0.1151,0.1195
C5,0.0027,-0.1383,-0.0264
O6,-0.0388,-0.1444,-0.1619
C7,-0.0688,-0.0310,0.0495
C8,-0.1437,0.0641,-0.0069
C9,-0.2094,0.1643,0.0783
O10,-0.2084,0.1714,0.1975
O11,-0.2768,0.2550,-0.0027
C12,-0.3445,0.3572,0.0578
F13,-0.4415,0.3130,0.1362
F14,-0.2645,0.4350,0.1288
F15,-0.3983,0.4294,-0.0388
H16,0.1850,-0.2492,-0.1975
H17,0.1915,-0.3343,-0.0428
H18,0.3271,-0.2331,-0.0934
H19,0.1602,0.0053,-0.2014
H20,0.1558,0.0953,-0.0493
H21,0.3047,0.0155,-0.1001
H22,0.3143,-0.1154,0.1207
H23,0.1721,-0.0247,0.1703
H24,0.1712,-0.2015,0.1768
H25,-0.0185,-0.2338,0.0235
H26,-0.1315,-0.1690,-0.1639
H27,-0.0592,-0.0314,0.1575
H28,-0.1567,0.0717,-0.1137

28.8 kJ/mol higher:
atom,x (nm),y (nm),z (nm)
C1,0.2184,-0.2419,-0.0943
C2,0.1561,-0.1209,-0.0249
C3,0.1960,0.0067,-0.0986
C4,0.2053,-0.1151,0.1195
C5,0.0027,-0.1383,-0.0264
O6,-0.0388,-0.1444,-0.1619
C7,-0.0688,-0.0310,0.0495
C8,-0.1437,0.0641,-0.0069
C9,-0.2094,0.1643,0.0783
O10,-0.2084,0.1714,0.1975
O11,-0.2768,0.2550,-0.0027
C12,-0.3445,0.3572,0.0578
F13,-0.4415,0.3130,0.1362
F14,-0.2645,0.4350,0.1288
F15,-0.3940,0.4236,-0.0311
H16,0.1850,-0.2492,-0.1975
H17,0.1915,-0.3343,-0.0428
H18,0.3271,-0.2331,-0.0934
H19,0.1602,0.0053,-0.2014
H20,0.1558,0.0953,-0.0493
H21,0.3047,0.0155,-0.1001
H22,0.3143,-0.1154,0.1207
H23,0.1721,-0.0247,0.1703
H24,0.1712,-0.2015,0.1768
H25,-0.0185,-0.2338,0.0235
H26,-0.1315,-0.1690,-0.1639
H27,-0.0592,-0.0314,0.1575
H28,-0.1567,0.0717,-0.1137

C=C(CO/C=C/C(N)=O)[Si](C)(C)C

742.3 kJ/mol higher:
atom,x (nm),y (nm),z (nm)
C1,-0.1950,-0.0805,-0.0161
C2,-0.1197,0.0223,0.0109
C3,-0.1306,0.1357,-0.0692
O4,0.0226,0.1824,-0.0908
C5,0.0908,0.1193,-0.1694
C6,0.0888,-0.0062,-0.2292
C7,0.1852,-0.0464,-0.3205
N8,0.1317,-0.1743,-0.3793
O9,0.2917,-0.0175,-0.3261
Si10,-0.0245,0.0043,0.1780
C11,-0.0364,0.1772,0.2606
C12,0.1514,-0.0236,0.1326
C13,-0.1247,-0.1277,0.2948
H14,-0.2425,-0.1416,0.0399
H15,-0.2640,-0.0461,-0.0987
H16,-0.1919,0.2082,-0.0250
H17,-0.1551,0.1277,-0.1947
H18,0.2019,0.1636,-0.1799
H19,-0.0183,-0.0413,-0.2141
H20,0.2187,-0.2306,-0.4440
H21,0.0410,-0.2118,-0.3795
H22,-0.0016,0.2445,0.1814
H23,0.0083,0.1783,0.3600
H24,-0.1497,0.2155,0.2719
H25,0.1548,-0.1310,0.0864
H26,0.1913,-0.0332,0.2468
H27,0.2023,0.0449,0.0920
H28,-0.0566,-0.1374,0.3864
H29,-0.2115,-0.0924,0.3118
H30,-0.0976,-0.2108,0.2258

Relaxed:
atom,x (nm),y (nm),z (nm)
C1,-0.2176,-0.0766,-0.0159
C2,-0.1284,0.0176,0.0169
C3,-0.1145,0.1382,-0.0724
O4,0.0206,0.1830,-0.0860
C5,0.1014,0.1108,-0.1650
C6,0.0732,-0.0017,-0.2320
C7,0.1810,-0.0620,-0.3132
N8,0.1465,-0.1785,-0.3755
O9,0.2931,-0.0150,-0.3232
Si10,-0.0299,0.0101,0.1773
C11,-0.0408,0.1776,0.2590
C12,0.1485,-0.0336,0.1446
C13,-0.1060,-0.1209,0.2866
H14,-0.2374,-0.1615,0.0482
H15,-0.2749,-0.0714,-0.1081
H16,-0.1657,0.2233,-0.0277
H17,-0.1570,0.1203,-0.1716
H18,0.2005,0.1536,-0.1717
H19,-0.0228,-0.0508,-0.2261
H20,0.2127,-0.2176,-0.4399
H21,0.0513,-0.2090,-0.3794
H22,0.0019,0.2547,0.1947
H23,0.0144,0.1783,0.3531
H24,-0.1442,0.2047,0.2807
H25,0.1570,-0.1256,0.0867
H26,0.2011,-0.0483,0.2392
H27,0.1998,0.0452,0.0896
H28,-0.0528,-0.1253,0.3818
H29,-0.2109,-0.0995,0.3078
H30,-0.0999,-0.2199,0.2412

COC[C@H](O)/C=C/C(C)C

122.6 kJ/mol higher:
atom,x (nm),y (nm),z (nm)
C1,-0.3132,0.2971,0.1451
O2,-0.1759,0.2799,0.1182
C3,-0.1407,0.1433,0.1097
C4,0.0050,0.1372,0.0683
O5,0.0222,0.2022,-0.0559
C6,0.0518,0.0065,0.0405
C7,0.0941,-0.0631,-0.0527
C8,0.1405,-0.2052,-0.0618
C9,0.2869,-0.2107,-0.1050
C10,0.0532,-0.2836,-0.1597
H11,-0.3745,0.2534,0.0657
H12,-0.3407,0.2507,0.2402
H13,-0.3323,0.4039,0.1505
H14,-0.1554,0.0938,0.2064
H15,-0.2020,0.0927,0.0342
H16,0.0634,0.1889,0.1455
H17,-0.0246,0.2858,-0.0488
H18,0.0482,-0.0609,0.1519
H19,0.0972,-0.0045,-0.1439
H20,0.1316,-0.2508,0.0373
H21,0.3214,-0.3138,-0.1123
H22,0.2992,-0.1641,-0.2030
H23,0.3507,-0.1577,-0.0345
H24,0.0582,-0.2386,-0.2590
H25,-0.0510,-0.2838,-0.1280
H26,0.0871,-0.3868,-0.1677

Relaxed:
atom,x (nm),y (nm),z (nm)
C1,-0.3132,0.2971,0.1451
O2,-0.1759,0.2799,0.1182
C3,-0.1407,0.1433,0.1097
C4,0.0050,0.1372,0.0683
O5,0.0222,0.2022,-0.0559
C6,0.0512,-0.0047,0.0590
C7,0.0941,-0.0631,-0.0527
C8,0.1405,-0.2052,-0.0618
C9,0.2869,-0.2107,-0.1050
C10,0.0532,-0.2836,-0.1597
H11,-0.3745,0.2534,0.0657
H12,-0.3407,0.2507,0.2402
H13,-0.3323,0.4039,0.1505
H14,-0.1554,0.0938,0.2064
H15,-0.2020,0.0927,0.0342
H16,0.0634,0.1889,0.1455
H17,-0.0246,0.2858,-0.0488
H18,0.0482,-0.0609,0.1519
H19,0.0972,-0.0045,-0.1439
H20,0.1316,-0.2508,0.0373
H21,0.3214,-0.3138,-0.1123
H22,0.2992,-0.1641,-0.2030
H23,0.3507,-0.1577,-0.0345
H24,0.0582,-0.2386,-0.2590
H25,-0.0510,-0.2838,-0.1280
H26,0.0871,-0.3868,-0.1677

OCC/C(CC(F)F)=N/O

108.1 kJ/mol higher:
atom,x (nm),y (nm),z (nm)
O1,-0.2378,0.0223,-0.1514
C2,-0.1938,0.1296,-0.0858
C3,-0.0418,0.1229,-0.0481
C4,-0.0021,0.0131,0.0332
C5,0.1307,0.0017,0.0733
C6,0.2129,-0.1109,-0.0027
F7,0.3423,-0.1204,0.0348
F8,0.2011,-0.0741,-0.1318
N9,-0.0954,-0.0799,0.0706
O10,-0.0326,-0.1822,0.1511
H11,-0.2329,-0.0503,-0.0951
H12,-0.2157,0.2128,-0.1476
H13,-0.2500,0.1450,0.0057
H14,0.0125,0.1101,-0.1412
H15,-0.0061,0.2136,0.0036
H16,0.1415,-0.0349,0.1809
H17,0.1931,0.0914,0.0627
H18,0.1747,-0.2101,0.0094
H19,-0.1177,-0.2278,0.1803

Relaxed:
atom,x (nm),y (nm),z (nm)
O1,-0.2404,0.0207,-0.1542
C2,-0.1929,0.1314,-0.0803
C3,-0.0440,0.1234,-0.0514
C4,-0.0028,0.0094,0.0370
C5,0.1415,-0.0028,0.0773
C6,0.2128,-0.1079,-0.0043
F7,0.3430,-0.1137,0.0339
F8,0.2115,-0.0725,-0.1357
N9,-0.0927,-0.0741,0.0730
O10,-0.0396,-0.1760,0.1541
H11,-0.2305,-0.0558,-0.0968
H12,-0.2125,0.2193,-0.1413
H13,-0.2482,0.1423,0.0134
H14,0.0118,0.1147,-0.1450
H15,-0.0112,0.2162,-0.0038
H16,0.1488,-0.0311,0.1822
H17,0.1932,0.0917,0.0616
H18,0.1698,-0.2073,0.0045
H19,-0.1175,-0.2277,0.1756

N#CC[C@H]1COC(=O)[C@H]1Cl

23.7 kJ/mol higher:
atom,x (nm),y (nm),z (nm)
N1,0.1667,-0.3136,0.0123
C2,0.1474,-0.2082,0.0446
C3,0.1194,-0.0688,0.0844
C4,0.0311,-0.0033,-0.0219
C5,-0.1024,-0.0644,-0.0523
O6,-0.1802,0.0357,-0.1129
C7,-0.1277,0.1616,-0.0867
O8,-0.1756,0.2613,-0.1280
C9,-0.0058,0.1448,0.0039
Cl10,-0.0637,0.1667,0.1740
H11,0.0625,-0.0710,0.1798
H12,0.2126,-0.0183,0.0989
H13,0.0919,0.0000,-0.1157
H14,-0.0953,-0.1517,-0.1179
H15,-0.1508,-0.0949,0.0456
H16,0.0694,0.2194,-0.0165

Relaxed:
atom,x (nm),y (nm),z (nm)
N1,0.1674,-0.3159,0.0108
C2,0.1473,-0.2074,0.0451
C3,0.1178,-0.0695,0.0841
C4,0.0339,-0.0005,-0.0226
C5,-0.1019,-0.0651,-0.0484
O6,-0.1798,0.0374,-0.1119
C7,-0.1291,0.1599,-0.0844
O8,-0.1754,0.2615,-0.1260
C9,-0.0064,0.1433,0.0052
Cl10,-0.0604,0.1685,0.1737
H11,0.0649,-0.0704,0.1793
H12,0.2118,-0.0166,0.0993
H13,0.0895,0.0010,-0.1168
H14,-0.0973,-0.1501,-0.1157
H15,-0.1509,-0.0941,0.0446
H16,0.0688,0.2182,-0.0161